## Isomers, calculated (gas phase, 298.15 K)

### C16H11NO (±1.2 kJ/mol)

| isomer | enthalpy above the lowest of these (kJ/mol) |
| --- | --- |
| N#Cc1ccc(/C=C\c2cccc(C=O)c2)cc1 | 12.4 |
| N#Cc1ccc(/C=C/c2cccc(C=O)c2)cc1 | 0.0 |

### C7H14F3N3 (±1 kJ/mol)

| isomer | enthalpy above the lowest of these (kJ/mol) |
| --- | --- |
| N[C@@H]1CC[C@H](C(F)(F)F)[C@@H](N)CN1 | 9.2 |
| N[C@@H]1CC[C@H](C(F)(F)F)[C@H](N)CN1 | 5.4 |
| N[C@@H]1CC[C@@H](C(F)(F)F)[C@@H](N)CN1 | 3.8 |
| N[C@@H]1CC[C@@H](C(F)(F)F)[C@H](N)CN1 | 0.0 |

### C4H5BN2O3S (±2 kJ/mol)

| isomer | enthalpy above the lowest of these (kJ/mol) |
| --- | --- |
| O/N=C\OB(O)c1cscn1 | 44.3 |
| O/N=C/c1sncc1B(O)O | 0.0 |

### C9H17N (±1.9 kJ/mol)

| isomer | enthalpy above the lowest of these (kJ/mol) |
| --- | --- |
| NC[C@@H]1CC[C@H]1C1CCC1 | 84.2 |
| CC[C@@H]1CCC=C1N(C)C | 0.0 |

### C12H20 (±0.9 kJ/mol)

| isomer | enthalpy above the lowest of these (kJ/mol) |
| --- | --- |
| C=CC[C@@H](C=C)C[C@@H](C=C)CC | 5.8 |
| C=CC[C@@H](C=C)C[C@H](C=C)CC | 0.0 |

### C12H13NO2 (±3 kJ/mol)

| isomer | enthalpy above the lowest of these (kJ/mol) |
| --- | --- |
| COc1ccc(CC#CNC(C)=O)cc1 | 210.0 |
| C#CCC[C@@H](OC(C)=O)c1ccncc1 | 172.9 |
| CC#CC[C@@H](OC(C)=O)c1ccncc1 | 160.7 |
| C#C[C@@H](Cc1ccc(N)cc1)OC(C)=O | 156.7 |
| CC(=O)O[C@@H](C#N)CCc1ccccc1 | 24.2 |
| CC(=O)O[C@@H](CC#N)Cc1ccccc1 | 0.0 |